## Computed dissociation curves (gas phase, molecules kept rigid in the shapes that they have in contact, zero with the same shapes far apart, from a machine-learned potential, ±0.4 kJ/mol)

### CC[C@@H](Cl)C=O and hydrogen bromide, Br, O···Br

distance (Å)	interaction energy (kJ/mol)
2.91	-7.2
3.11	-18.9
3.31	-21.5
3.51	-20.1
3.71	-17.3
4.01	-12.8
4.31	-9.2
4.81	-5.3
5.31	-3.2
6.31	-1.3
7.31	-0.6
9.31	-0.2

### C[C@@H]1CCCO1 and chloromethane, CCl, C···Cl

distance (Å)	interaction energy (kJ/mol)
3.29	-9.0
3.49	-17.0
3.69	-18.8
3.89	-17.8
4.09	-15.7
4.39	-12.1
4.69	-9.1
5.19	-5.6
5.69	-3.5
6.69	-1.6
7.69	-0.8
9.69	-0.3

### chloromethane, CCl and uracil, O=c1cc[nH]c(=O)[nH]1, Cl···H

distance (Å)	interaction energy (kJ/mol)
1.96	-11.1
2.16	-26.2
2.36	-29.4
2.56	-27.6
2.76	-24.1
3.06	-18.5
3.36	-14.0
3.86	-8.8
4.36	-5.8
5.36	-2.9
6.36	-1.7
8.36	-0.7

### C/C=N/N and hydrogen cyanide, C#N, N···H

distance (Å)	interaction energy (kJ/mol)
1.70	-13.0
1.90	-24.2
2.10	-26.7
2.30	-25.3
2.50	-22.4
2.80	-17.7
3.10	-13.6
3.60	-8.8
4.10	-5.9
5.10	-3.0
6.10	-1.7
8.10	-0.7